Enthalpies of homolysis of CN(C)CC=CCC(F)(F)F (calculated, isolated molecules, 298.15 K, ±2 kJ/mol)

bond  radicals formed               enthalpy of homolysis (kJ/mol)
C-F   CN(C)CC=CC[C](F)F + [F]       535.3
C-H   CN(C)CC=[C]CC(F)(F)F + [H]    461.8
C-H   CN(C)C[C]=CCC(F)(F)F + [H]    459.1
C-C   [CH]=CCN(C)C + [CH2]C(F)(F)F  437.4
C-C   [CH2]N(C)C + [CH]=CCC(F)(F)F  393.4
C-H   [CH2]N(C)CC=CCC(F)(F)F + [H]  388.1
C-H   CN(C)CC=C[CH]C(F)(F)F + [H]   374.4
C-C   [CH2]C=CCN(C)C + F[C](F)F     363.3
C-N   [CH3] + C[N]CC=CCC(F)(F)F     332.2
C-H   CN(C)[CH]C=CCC(F)(F)F + [H]   331.1
C-N   C[N]C + [CH2]C=CCC(F)(F)F     274.7